# Heats of reaction, computed (isolated molecules, 298.15 K, ±3 kJ/mol)

reaction	type	ΔH (kJ/mol)	Gibbs energy of reaction (kJ/mol)
OB(O)C1CCNCC1 + chlorine, ClCl → OB(O)C1CCNC(Cl)C1 + hydrogen chloride, Cl	chlorination of a saturated carbon	-145.6	-143.7
OB(O)C1CCNCC1 + chlorine, ClCl → OB(O)C1(Cl)CCNCC1 + hydrogen chloride, Cl	chlorination of a saturated carbon	-134.4	-129.8
OB(O)C1CCOC1 + chlorine, ClCl → OB(O)C1(Cl)CCOC1 + hydrogen chloride, Cl	chlorination of a saturated carbon	-131.4	-129.5
OB(O)C1CCOC1 + chlorine, ClCl → OB(O)C1COCC1Cl + hydrogen chloride, Cl	chlorination of a saturated carbon	-124.8	-122.8
OB(O)C1CCOO1 + chlorine, ClCl → OB(O)C1(Cl)CCOO1 + hydrogen chloride, Cl	chlorination of a saturated carbon	-133.9	-131.7
OB(O)C1CCOO1 + chlorine, ClCl → OB(O)C1OOCC1Cl + hydrogen chloride, Cl	chlorination of a saturated carbon	-120.9	-117.6